Computed conformers (gas phase, atoms numbered as in the SMILES, hydrogens last, machine-learned potential, ±0.1 kcal/mol)

**NC[C@@]12C[C@@H]3CCCS[C@@H]3C[C@]1(OC(F)(F)F)CCCO2**

conformer  shape                                                                                                                                                                                                                                                                                                                      ΔE (kcal/mol)
1          H22-N1-C2-C3 -55°; N1-C2-C3-C4 -42°; C11-C12-O13-C14 -82°; C12-O13-C14-F15 166°; C2 on C3 equatorial; O21 on C3 axial; C6 on C5 axial; S9 on C10 equatorial; O13 on C12 axial; C18 on C12 equatorial; C2 on C3 axial; C4 on C3 equatorial; C11 on C12 axial; O13 on C12 equatorial; C4 on C5 equatorial; C11 on C10 axial  0.00
2          H22-N1-C2-C3 85°; N1-C2-C3-C4 -167°; C11-C12-O13-C14 -85°; C12-O13-C14-F15 45°; C2 on C3 equatorial; O21 on C3 axial; C6 on C5 axial; S9 on C10 equatorial; O13 on C12 axial; C18 on C12 equatorial; C2 on C3 axial; C4 on C3 equatorial; C11 on C12 axial; O13 on C12 equatorial; C4 on C5 equatorial; C11 on C10 axial   0.64
3          H22-N1-C2-C3 177°; N1-C2-C3-C4 63°; C11-C12-O13-C14 -81°; C12-O13-C14-F15 167°                                                                                                                                                                                                                                             2.59
4          H22-N1-C2-C3 -66°; N1-C2-C3-C4 56°; C11-C12-O13-C14 -40°; C12-O13-C14-F15 77°                                                                                                                                                                                                                                              3.60
5          H22-N1-C2-C3 41°; N1-C2-C3-C4 68°; C11-C12-O13-C14 -77°; C12-O13-C14-F15 -79°                                                                                                                                                                                                                                              3.77

**NC[C@@]12C[C@@H]3CCCS[C@H]3C[C@@]1(OC(F)(F)F)CCCO2**

conformer  shape                                                                                                                                                                                                                                                                                                                              ΔE (kcal/mol)
1          H22-N1-C2-C3 171°; N1-C2-C3-C4 61°; C11-C12-O13-C14 67°; C12-O13-C14-F15 69°; C2 on C3 axial; O21 on C3 equatorial; C6 on C5 equatorial; S9 on C10 equatorial; O13 on C12 axial; C18 on C12 equatorial; C2 on C3 axial; C4 on C3 equatorial; C11 on C12 equatorial; O13 on C12 axial; C4 on C5 equatorial; C11 on C10 equatorial   0.00
2          H22-N1-C2-C3 171°; N1-C2-C3-C4 62°; C11-C12-O13-C14 69°; C12-O13-C14-F15 73°                                                                                                                                                                                                                                                       4.70
3          H22-N1-C2-C3 40°; N1-C2-C3-C4 67°; C11-C12-O13-C14 69°; C12-O13-C14-F15 -168°                                                                                                                                                                                                                                                      4.73
4          H22-N1-C2-C3 -93°; N1-C2-C3-C4 -73°; C11-C12-O13-C14 58°; C12-O13-C14-F15 47°; C2 on C3 axial; O21 on C3 equatorial; C6 on C5 equatorial; S9 on C10 equatorial; O13 on C12 axial; C18 on C12 equatorial; C2 on C3 axial; C4 on C3 equatorial; C11 on C12 equatorial; O13 on C12 axial; C4 on C5 equatorial; C11 on C10 equatorial  6.41

**NC[C@@]12C[C@@H]3CCCS[C@H]3C[C@]1(OC(F)(F)F)CCCO2**

conformer  shape                                                                                                                                                                                                                                                                                                                                  ΔE (kcal/mol)
1          H22-N1-C2-C3 -76°; N1-C2-C3-C4 67°; C11-C12-O13-C14 -78°; C12-O13-C14-F15 -79°                                                                                                                                                                                                                                                         0.00
2          H22-N1-C2-C3 -87°; N1-C2-C3-C4 -72°; C11-C12-O13-C14 -151°; C12-O13-C14-F15 -178°; C2 on C3 axial; O21 on C3 equatorial; C6 on C5 equatorial; S9 on C10 equatorial; O13 on C12 equatorial; C18 on C12 axial; C2 on C3 equatorial; C4 on C3 axial; C11 on C12 equatorial; O13 on C12 axial; C4 on C5 equatorial; C11 on C10 equatorial  0.52
3          H22-N1-C2-C3 -158°; N1-C2-C3-C4 160°; C11-C12-O13-C14 -50°; C12-O13-C14-F15 77°                                                                                                                                                                                                                                                        1.47
4          H22-N1-C2-C3 61°; N1-C2-C3-C4 49°; C11-C12-O13-C14 -48°; C12-O13-C14-F15 -162°                                                                                                                                                                                                                                                         3.57
5          H22-N1-C2-C3 -69°; N1-C2-C3-C4 53°; C11-C12-O13-C14 -48°; C12-O13-C14-F15 -43°                                                                                                                                                                                                                                                         4.24

**NC[C@@]12CC[C@@H](CCCc3ccncc3)CC[C@@H]1CCOC2**

conformer  shape                                                                                                                                                ΔE (kcal/mol)
1          H23-N1-C2-C3 -88°; N1-C2-C3-C4 54°; C5-C6-C7-C8 -65°; C6-C7-C8-C9 -174°; C7-C8-C9-C10 -62°; C2 on C3 axial; C4 on C3 equatorial; C17 on C18 axial    0.00
2          H23-N1-C2-C3 66°; N1-C2-C3-C4 68°; C5-C6-C7-C8 61°; C6-C7-C8-C9 -178°; C7-C8-C9-C10 -180°; C2 on C3 axial; C4 on C3 equatorial; C17 on C18 axial     0.60
3          H23-N1-C2-C3 -82°; N1-C2-C3-C4 -69°; C5-C6-C7-C8 -178°; C6-C7-C8-C9 57°; C7-C8-C9-C10 57°; C2 on C3 axial; C4 on C3 equatorial; C17 on C18 axial     0.62
4          H23-N1-C2-C3 -61°; N1-C2-C3-C4 -177°; C5-C6-C7-C8 -69°; C6-C7-C8-C9 -177°; C7-C8-C9-C10 64°; C2 on C3 axial; C4 on C3 equatorial; C17 on C18 axial   0.95
5          H23-N1-C2-C3 -167°; N1-C2-C3-C4 -66°; C5-C6-C7-C8 -61°; C6-C7-C8-C9 -55°; C7-C8-C9-C10 -168°; C2 on C3 axial; C4 on C3 equatorial; C17 on C18 axial  1.40

**NC[C@@]12CC[C@H](CCCc3ccncc3)CC[C@@H]1CCOC2**

conformer  shape                                                                                                                                                     ΔE (kcal/mol)
1          H23-N1-C2-C3 73°; N1-C2-C3-C4 178°; C5-C6-C7-C8 59°; C6-C7-C8-C9 73°; C7-C8-C9-C10 -74°; C2 on C3 equatorial; C4 on C3 axial; C17 on C18 equatorial       0.00
2          H23-N1-C2-C3 164°; N1-C2-C3-C4 178°; C5-C6-C7-C8 60°; C6-C7-C8-C9 -179°; C7-C8-C9-C10 -62°; C2 on C3 equatorial; C4 on C3 axial; C17 on C18 equatorial    1.80
3          H23-N1-C2-C3 78°; N1-C2-C3-C4 179°; C5-C6-C7-C8 58°; C6-C7-C8-C9 176°; C7-C8-C9-C10 178°; C2 on C3 equatorial; C4 on C3 axial; C17 on C18 equatorial      2.79
4          H23-N1-C2-C3 74°; N1-C2-C3-C4 52°; C5-C6-C7-C8 68°; C6-C7-C8-C9 176°; C7-C8-C9-C10 -66°; C2 on C3 equatorial; C4 on C3 axial; C17 on C18 equatorial       2.86
5          H23-N1-C2-C3 165°; N1-C2-C3-C4 178°; C5-C6-C7-C8 164°; C6-C7-C8-C9 -176°; C7-C8-C9-C10 -174°; C2 on C3 equatorial; C4 on C3 axial; C17 on C18 equatorial  3.02

**NC[C@@]12CC[C@H](CCCc3ccncc3)CC[C@H]1CCOC2**

conformer  shape                                                                                                                                                                                    ΔE (kcal/mol)
1          H23-N1-C2-C3 162°; N1-C2-C3-C4 49°; C5-C6-C7-C8 53°; C6-C7-C8-C9 -170°; C7-C8-C9-C10 61°; C2 on C3 axial; C4 on C3 equatorial; C17 on C18 equatorial                                     0.00
2          H23-N1-C2-C3 -173°; N1-C2-C3-C4 179°; C5-C6-C7-C8 59°; C6-C7-C8-C9 176°; C7-C8-C9-C10 -63°; C2 on C3 axial; C4 on C3 equatorial; C17 on C18 equatorial; hydrogen bond N1-H···O21 2.19 Å  0.97
3          H23-N1-C2-C3 -173°; N1-C2-C3-C4 178°; C5-C6-C7-C8 60°; C6-C7-C8-C9 180°; C7-C8-C9-C10 -61°; C2 on C3 axial; C4 on C3 equatorial; C17 on C18 equatorial; hydrogen bond N1-H···O21 2.19 Å  1.01
4          H23-N1-C2-C3 164°; N1-C2-C3-C4 52°; C5-C6-C7-C8 178°; C6-C7-C8-C9 -59°; C7-C8-C9-C10 -61°; C2 on C3 axial; C4 on C3 equatorial; C17 on C18 equatorial                                    1.16
5          H23-N1-C2-C3 -53°; N1-C2-C3-C4 55°; C5-C6-C7-C8 179°; C6-C7-C8-C9 -58°; C7-C8-C9-C10 -177°; C2 on C3 axial; C4 on C3 equatorial; C17 on C18 equatorial                                   1.64